Torsional profiles of C#C/C=C/CSC, calculated (gas phase, the rest relaxed at each angle, atoms numbered as in the SMILES, hydrogens last, ±0.4 kJ/mol)

C4-C5-S6-C7 angle (degrees): torsional energy (kJ/mol)
0: 18
30: 9
60: 0
90: 5
120: 12
150: 9
180: 8
210: 9
240: 12
270: 5
300: 0
330: 9